**Computed bonds broken and formed (isolated molecules, 298.15 K, bond dissociation enthalpies in kcal/mol, ±0.5 kcal/mol)**

CS(=O)C(O)CC=O + ClCl → CS(=O)C(O)CCl + O=CCl: ΔH -25.3 kcal/mol
  broken: C-C in CS(=O)C(O)CC=O 83.7, Cl-Cl in ClCl 57.8
  formed: C-Cl in CS(=O)C(O)CCl 83.9, C-Cl in O=CCl 82.9

CSC(O)CC=O + CCl → CO + CSC(Cl)CC=O: ΔH 5.7 kcal/mol
  broken: O-C in CSC(O)CC=O 90.0, C-Cl in CCl 83.6
  formed: O-C in CO 91.8, C-Cl in CSC(Cl)CC=O 76.1

O=CCC(O)Br + C → CC(O)CC=O + Br: ΔH -1.8 kcal/mol
  broken: C-Br in O=CCC(O)Br 68.0, C-H in C 104.7
  formed: C-C in CC(O)CC=O 87.3, Br-H in Br 87.2